# Calculated enthalpies of homolysis (gas phase, 298.15 K, machine-learned potential, ±0.6 kcal/mol)

## Clc1cccc(NCCc2ccccc2)c1

bond	radicals formed	enthalpy of homolysis (kcal/mol)
C-Cl	chlorine atom ([Cl]) + [c]1cccc(NCCc2ccccc2)c1	97.0
C-N	Clc1c[c]ccc1 + [NH]CCc1ccccc1	102.5
C-N	[NH]c1cccc(Cl)c1 + [CH2]Cc1ccccc1	76.3
C-C	[CH2]Nc1cccc(Cl)c1 + benzyl radical ([CH2]c1ccccc1)	70.5
C-C	[CH2]CNc1cccc(Cl)c1 + phenyl radical ([c]1ccccc1)	104.6
C-H	Clc1[c]ccc(NCCc2ccccc2)c1 + hydrogen atom ([H])	115.4
C-H	Clc1c[c]cc(NCCc2ccccc2)c1 + hydrogen atom ([H])	112.5
C-H	Clc1cc[c]c(NCCc2ccccc2)c1 + hydrogen atom ([H])	112.9
N-H	Clc1cccc([N]CCc2ccccc2)c1 + hydrogen atom ([H])	89.1
C-H	Clc1cccc(N[CH]Cc2ccccc2)c1 + hydrogen atom ([H])	91.5
C-H	Clc1cccc(NC[CH]c2ccccc2)c1 + hydrogen atom ([H])	90.1
C-H	Clc1cccc(NCCc2[c]cccc2)c1 + hydrogen atom ([H])	112.3
C-H	Clc1cccc(NCCc2c[c]ccc2)c1 + hydrogen atom ([H])	112.5
C-H	Clc1cccc(NCCc2cc[c]cc2)c1 + hydrogen atom ([H])	112.8
C-H	Clc1[c]c(NCCc2ccccc2)ccc1 + hydrogen atom ([H])	113.9

## Clc1cccc(NCc2ccccc2)c1

bond	radicals formed	enthalpy of homolysis (kcal/mol)
C-Cl	chlorine atom ([Cl]) + [c]1cccc(NCc2ccccc2)c1	97.2
C-N	Clc1c[c]ccc1 + [NH]Cc1ccccc1	101.8
C-N	[NH]c1cccc(Cl)c1 + benzyl radical ([CH2]c1ccccc1)	62.1
C-C	[CH2]Nc1cccc(Cl)c1 + phenyl radical ([c]1ccccc1)	94.1
C-H	Clc1[c]ccc(NCc2ccccc2)c1 + hydrogen atom ([H])	115.5
C-H	Clc1c[c]cc(NCc2ccccc2)c1 + hydrogen atom ([H])	112.6
C-H	Clc1cc[c]c(NCc2ccccc2)c1 + hydrogen atom ([H])	113.7
N-H	Clc1cccc([N]Cc2ccccc2)c1 + hydrogen atom ([H])	90.3
C-H	Clc1cccc(N[CH]c2ccccc2)c1 + hydrogen atom ([H])	80.6
C-H	Clc1cccc(NCc2[c]cccc2)c1 + hydrogen atom ([H])	113.1
C-H	Clc1cccc(NCc2c[c]ccc2)c1 + hydrogen atom ([H])	112.5
C-H	Clc1cccc(NCc2cc[c]cc2)c1 + hydrogen atom ([H])	113.0
C-H	Clc1[c]c(NCc2ccccc2)ccc1 + hydrogen atom ([H])	114.5

## FC(F)(F)CNc1cccc(C(F)(F)F)c1

bond	radicals formed	enthalpy of homolysis (kcal/mol)
C-F	fluorine atom ([F]) + F[C](F)CNc1cccc(C(F)(F)F)c1	127.3
C-C	F[C](F)F + [CH2]Nc1cccc(C(F)(F)F)c1	89.7
C-N	[CH2]C(F)(F)F + [NH]c1cccc(C(F)(F)F)c1	74.9
C-N	[NH]CC(F)(F)F + FC(F)(F)c1c[c]ccc1	101.4
C-C	FC(F)(F)CNc1c[c]ccc1 + F[C](F)F	110.6
C-F	F[C](F)c1cccc(NCC(F)(F)F)c1 + fluorine atom ([F])	119.4
C-H	FC(F)(F)[CH]Nc1cccc(C(F)(F)F)c1 + hydrogen atom ([H])	90.8
N-H	FC(F)(F)C[N]c1cccc(C(F)(F)F)c1 + hydrogen atom ([H])	89.1
C-H	FC(F)(F)CNc1[c]ccc(C(F)(F)F)c1 + hydrogen atom ([H])	112.5
C-H	FC(F)(F)CNc1c[c]cc(C(F)(F)F)c1 + hydrogen atom ([H])	113.2
C-H	FC(F)(F)CNc1cc[c]c(C(F)(F)F)c1 + hydrogen atom ([H])	115.3
C-H	FC(F)(F)CNc1[c]c(C(F)(F)F)ccc1 + hydrogen atom ([H])	113.5

## FC(F)(F)CNc1cccc(Cl)c1

bond	radicals formed	enthalpy of homolysis (kcal/mol)
C-F	fluorine atom ([F]) + F[C](F)CNc1cccc(Cl)c1	126.8
C-C	F[C](F)F + [CH2]Nc1cccc(Cl)c1	89.7
C-N	[CH2]C(F)(F)F + [NH]c1cccc(Cl)c1	74.4
C-N	[NH]CC(F)(F)F + Clc1c[c]ccc1	100.9
C-Cl	FC(F)(F)CNc1c[c]ccc1 + chlorine atom ([Cl])	97.0
C-H	FC(F)(F)[CH]Nc1cccc(Cl)c1 + hydrogen atom ([H])	90.5
N-H	FC(F)(F)C[N]c1cccc(Cl)c1 + hydrogen atom ([H])	88.5
C-H	FC(F)(F)CNc1[c]ccc(Cl)c1 + hydrogen atom ([H])	112.8
C-H	FC(F)(F)CNc1c[c]cc(Cl)c1 + hydrogen atom ([H])	112.9
C-H	FC(F)(F)CNc1cc[c]c(Cl)c1 + hydrogen atom ([H])	115.6
C-H	FC(F)(F)CNc1[c]c(Cl)ccc1 + hydrogen atom ([H])	113.9

## FC(F)(F)CNc1cccc(S)c1

bond	radicals formed	enthalpy of homolysis (kcal/mol)
C-F	fluorine atom ([F]) + F[C](F)CNc1cccc(S)c1	126.8
C-C	F[C](F)F + [CH2]Nc1cccc(S)c1	89.7
C-N	[CH2]C(F)(F)F + [NH]c1cccc(S)c1	74.0
C-N	[NH]CC(F)(F)F + Sc1c[c]ccc1	100.8
C-S	FC(F)(F)CNc1c[c]ccc1 + sulfanyl radical ([SH])	87.8
C-H	FC(F)(F)[CH]Nc1cccc(S)c1 + hydrogen atom ([H])	90.3
N-H	FC(F)(F)C[N]c1cccc(S)c1 + hydrogen atom ([H])	88.2
C-H	FC(F)(F)CNc1[c]ccc(S)c1 + hydrogen atom ([H])	112.8
C-H	FC(F)(F)CNc1c[c]cc(S)c1 + hydrogen atom ([H])	112.6
C-H	FC(F)(F)CNc1cc[c]c(S)c1 + hydrogen atom ([H])	114.1
S-H	FC(F)(F)CNc1cccc([S])c1 + hydrogen atom ([H])	80.4
C-H	FC(F)(F)CNc1[c]c(S)ccc1 + hydrogen atom ([H])	112.8

## FC(F)(F)c1cccc(NCC2CC2)c1

bond	radicals formed	enthalpy of homolysis (kcal/mol)
C-F	fluorine atom ([F]) + F[C](F)c1cccc(NCC2CC2)c1	119.6
C-C	F[C](F)F + [c]1cccc(NCC2CC2)c1	111.0
C-N	FC(F)(F)c1c[c]ccc1 + [NH]CC1CC1	102.2
C-N	[NH]c1cccc(C(F)(F)F)c1 + [CH2]C1CC1	72.8
C-C	[CH2]Nc1cccc(C(F)(F)F)c1 + [CH]1CC1	91.0
C-H	FC(F)(F)c1[c]ccc(NCC2CC2)c1 + hydrogen atom ([H])	115.2
C-H	FC(F)(F)c1c[c]cc(NCC2CC2)c1 + hydrogen atom ([H])	112.9
C-H	FC(F)(F)c1cc[c]c(NCC2CC2)c1 + hydrogen atom ([H])	113.1
N-H	FC(F)(F)c1cccc([N]CC2CC2)c1 + hydrogen atom ([H])	90.1
C-H	FC(F)(F)c1cccc(N[CH]C2CC2)c1 + hydrogen atom ([H])	90.7
C-H	FC(F)(F)c1cccc(NC[C]2CC2)c1 + hydrogen atom ([H])	107.4
C-H	FC(F)(F)c1cccc(NCC2[CH]C2)c1 + hydrogen atom ([H])	109.2
C-H	FC(F)(F)c1[c]c(NCC2CC2)ccc1 + hydrogen atom ([H])	114.0

## FC(F)(F)c1cccc(NCS)c1

bond	radicals formed	enthalpy of homolysis (kcal/mol)
C-F	fluorine atom ([F]) + F[C](F)c1cccc(NCS)c1	119.3
C-C	F[C](F)F + SCNc1c[c]ccc1	110.6
C-N	FC(F)(F)c1c[c]ccc1 + [NH]CS	101.8
C-N	[NH]c1cccc(C(F)(F)F)c1 + [CH2]S	69.4
C-S	[CH2]Nc1cccc(C(F)(F)F)c1 + sulfanyl radical ([SH])	67.1
C-H	FC(F)(F)c1[c]ccc(NCS)c1 + hydrogen atom ([H])	115.3
C-H	FC(F)(F)c1c[c]cc(NCS)c1 + hydrogen atom ([H])	113.2
C-H	FC(F)(F)c1cc[c]c(NCS)c1 + hydrogen atom ([H])	112.7
N-H	FC(F)(F)c1cccc([N]CS)c1 + hydrogen atom ([H])	90.9
C-H	FC(F)(F)c1cccc(N[CH]S)c1 + hydrogen atom ([H])	89.5
S-H	FC(F)(F)c1cccc(NC[S])c1 + hydrogen atom ([H])	88.0
C-H	FC(F)(F)c1[c]c(NCS)ccc1 + hydrogen atom ([H])	113.4

## FCNc1cccc(-c2ccccc2)c1

bond	radicals formed	enthalpy of homolysis (kcal/mol)
C-F	fluorine atom ([F]) + [CH2]Nc1cccc(-c2ccccc2)c1	109.4
C-N	[CH2]F + [NH]c1cccc(-c2ccccc2)c1	80.9
C-N	[NH]CF + [c]1cccc(-c2ccccc2)c1	102.1
C-C	FCNc1c[c]ccc1 + phenyl radical ([c]1ccccc1)	118.0
C-H	F[CH]Nc1cccc(-c2ccccc2)c1 + hydrogen atom ([H])	98.7
N-H	FC[N]c1cccc(-c2ccccc2)c1 + hydrogen atom ([H])	92.1
C-H	FCNc1[c]ccc(-c2ccccc2)c1 + hydrogen atom ([H])	113.3
C-H	FCNc1c[c]cc(-c2ccccc2)c1 + hydrogen atom ([H])	112.6
C-H	FCNc1cc[c]c(-c2ccccc2)c1 + hydrogen atom ([H])	113.5
C-H	FCNc1cccc(-c2[c]cccc2)c1 + hydrogen atom ([H])	112.7
C-H	FCNc1cccc(-c2c[c]ccc2)c1 + hydrogen atom ([H])	112.6
C-H	FCNc1cccc(-c2cc[c]cc2)c1 + hydrogen atom ([H])	112.9
C-H	FCNc1[c]c(-c2ccccc2)ccc1 + hydrogen atom ([H])	112.7